Enthalpies of isomers of C11H11NO3S, calculated (gas phase, 298.15 K, ±0.3 kcal/mol)

| isomer | relative enthalpy (kcal/mol) |
| --- | --- |
| CS(=O)(=O)/C=C(/O)Cc1ccc(C#N)cc1 | 6.5 |
| CS(=O)(=O)/C=C(\O)Cc1ccc(C#N)cc1 | 0.0 |